# Tautomers (computed, gas phase, 298.15 K, ±0.04 eV)

| tautomer A | tautomer B | ΔH (A to B) (eV) | ΔG (A to B) (eV) |
| --- | --- | --- | --- |
| C#Cc1c(C(=O)Cc2ccccc2F)cnc(CO)c1OC | C#Cc1c(C(O)=Cc2ccccc2F)cnc(CO)c1OC | 0.290 | 0.280 |